## Reaction enthalpies from bond strengths, computed (gas phase, 298.15 K, bond dissociation enthalpies in kJ/mol, ±2 kJ/mol)

CC(CCC(=O)O)C1CC1 + C (methane) -> CO (methanol) + CC(CCC=O)C1CC1
Broken: O-C in CC(CCC(=O)O)C1CC1 458, C-H in C (methane) 438
Formed: O-C in CO (methanol) 384, C-H in CC(CCC=O)C1CC1 373
ΔH = 896 - 757 = 139 kJ/mol

FC(F)(F)C1COC(c2ccccc2)C1 + Cl (hydrogen chloride) -> FC(F)(F)C1COC(c2ccccc2)C1Cl + [H][H] (hydrogen)
Broken: C-H in FC(F)(F)C1COC(c2ccccc2)C1 418, Cl-H in Cl (hydrogen chloride) 431
Formed: C-Cl in FC(F)(F)C1COC(c2ccccc2)C1Cl 346, H-H in [H][H] (hydrogen) 435
ΔH = 849 - 781 = 68 kJ/mol

Fc1cc2ccccc2o1 + C (methane) -> Cc1ccc2cc(F)oc2c1 + [H][H] (hydrogen)
Broken: C-H in Fc1cc2ccccc2o1 474, C-H in C (methane) 438
Formed: C-C in Cc1ccc2cc(F)oc2c1 433, H-H in [H][H] (hydrogen) 435
ΔH = 912 - 868 = 44 kJ/mol